Reaction enthalpies from bond strengths (computed, isolated molecules, 298.15 K, bond dissociation enthalpies in kcal/mol, from a machine-learned potential, ±0.5 kcal/mol)

CC(=O)CC1C=C1C(F)F + chlorine (ClCl) -> FC(F)C1=CC1Cl + CC(=O)CCl
Broken: C-C in CC(=O)CC1C=C1C(F)F 85.7, Cl-Cl in chlorine (ClCl) 57.8
Formed: C-Cl in FC(F)C1=CC1Cl 87.8, C-Cl in CC(=O)CCl 76.2
ΔH = 143.5 - 164.0 = -20.5 kcal/mol